Relaxed molecules: computed positions (Å); atoms in no particular order

O1: at (1.054, 1.630, -0.164)
F2: at (1.371, 3.015, -1.784)
H3: at (-0.205, 1.567, -3.257)
H4: at (-1.001, -2.623, 2.045)
O5: at (-1.425, -0.679, -2.449)
C6: at (-0.365, -0.317, -0.360)
C7: at (0.821, 0.215, 1.697)
H8: at (1.490, 0.877, 2.227)
C9: at (0.753, 1.914, -1.425)
H10: at (-1.565, -2.075, -0.324)
C11: at (0.279, -0.912, 2.287)
C12: at (-0.903, -1.451, 0.260)
C13: at (-0.046, 1.224, -2.249)
C14: at (-0.585, -1.747, 1.571)
H15: at (0.528, -1.146, 3.313)
C16: at (0.487, 0.495, 0.376)
C17: at (-0.688, 0.012, -1.766)

Bonds of each atom but hydrogen, with their lengths:
O1: C9 1.327, C16 1.379
F2: C9 1.313
O5: C17 1.219
C6: C12 1.400, C16 1.388, C17 1.480
C7: H8 1.080, C11 1.383, C16 1.391
C9: O1 1.327, F2 1.313, C13 1.339
C11: C7 1.383, C14 1.399, H15 1.081
C12: C6 1.400, H10 1.081, C14 1.381
C13: H3 1.077, C9 1.339, C17 1.454
C14: H4 1.079, C11 1.399, C12 1.381
C16: O1 1.379, C6 1.388, C7 1.391
C17: O5 1.219, C6 1.480, C13 1.454

Double bond: O5=C17
Aromatic bonds: O1:C9, O1:C16, C6:C12, C6:C16, C6:C17, C7:C11, C7:C16, C9:C13, C11:C14, C12:C14, C13:C17

SMILES: O=c1cc(F)oc2ccccc12

Atoms in the order of the SMILES: O5, C17, C13, C9, F2, O1, C16, C7, C11, C14, C12, C6

---

N1: at (1.514, 1.130, 0.053)
O2: at (-1.635, 1.164, -0.446)
H3: at (-1.681, -1.522, 0.444)
C4: at (0.708, -0.635, -0.817)
H5: at (0.660, 1.253, -1.935)
C6: at (1.356, 0.658, -1.348)
H7: at (1.382, -1.485, -0.779)
C8: at (-1.812, -0.835, 1.277)
H9: at (-2.870, -0.648, 1.443)
H10: at (2.304, 0.551, -1.870)
C11: at (0.599, 0.093, 0.535)
H12: at (-0.233, -0.912, -1.283)
S13: at (-1.068, 0.747, 0.861)
H14: at (1.222, 2.083, 0.230)
H15: at (-1.356, -1.223, 2.186)
H16: at (0.915, -0.421, 1.447)

Bonds of each atom but hydrogen, with their lengths:
N1: C6 1.487, C11 1.465, H14 1.012
O2: S13 1.484
C4: C6 1.541, H7 1.085, C11 1.539, H12 1.086
C6: N1 1.487, C4 1.541, H5 1.088, H10 1.087
C8: H3 1.088, H9 1.087, S13 1.797, H15 1.088
C11: N1 1.465, C4 1.539, S13 1.820, H16 1.094
S13: O2 1.484, C8 1.797, C11 1.820

Double bond: O2=S13

SMILES: C[S@](=O)[C@H]1CCN1

Atoms in the order of the SMILES: C8, S13, O2, C11, C4, C6, N1